**Geometry and vibrations, calculated (isolated molecules, Å, at the energy minimum)**

O=C(Cc1ccncc1)[C@@H](O)C(F)(F)F, C9H8F3NO2

23
C9H8F3NO2
F 1.188 -2.041 -1.166
C -0.088 -2.405 -1.378
F -0.227 -3.645 -0.933
C -1.016 -0.055 -1.304
F -0.289 -2.412 -2.697
C 0.541 1.091 0.248
C 0.226 0.795 -1.198
H -0.697 2.679 2.965
C -0.030 2.089 2.350
H -2.838 -1.369 -1.287
O -2.333 -1.975 -0.726
H 2.394 -0.005 0.323
C -0.335 1.855 1.016
H -0.705 -1.383 0.368
C 1.682 0.599 0.868
C -1.048 -1.454 -0.668
C 1.900 0.895 2.210
O -2.031 0.341 -1.831
H 1.063 0.277 -1.663
H 2.786 0.526 2.710
H 0.028 1.712 -1.748
N 1.067 1.624 2.954
H -1.240 2.262 0.585

Frequencies (harmonic, cm-1): 19, 33, 38, 74, 91, 152, 199, 237, 280, 338, 366, 373, 382, 430, 479, 486, 512, 537, 585, 626, 648, 678, 728, 762, 814, 832, 887, 890, 904, 953, 983, 1007, 1008, 1093, 1100, 1118, 1157, 1174, 1211, 1229, 1240, 1244, 1270, 1286, 1317, 1329, 1373, 1395, 1444, 1448, 1478, 1532, 1613, 1645, 1771, 3052, 3078, 3137, 3175, 3176, 3191, 3199, 3698
Zero-point energy: 103.7 kcal/mol
Entropy at 298.15 K (vibrations below 60 cm^-1 counted as 60): 482.2 J/(mol K)
Rotational constants (GHz): 1.066, 0.383, 0.338

O=C(Cc1ccncc1)[C@@H](O)Cl, C8H8ClNO2

20
C8H8ClNO2
H 0.405 -2.387 -0.114
H -2.127 0.382 -0.361
H -0.994 1.291 1.595
H 0.576 1.136 -3.514
C -0.431 -0.523 0.578
C 1.271 -1.745 1.743
H 1.934 -2.597 1.823
N 1.341 -0.853 2.734
C -0.365 0.412 1.606
Cl -0.889 2.773 -1.365
H 0.915 1.385 -0.798
H 0.593 0.917 3.461
C 0.414 -1.627 0.656
H -1.818 -1.278 -0.887
C 0.283 1.406 -1.680
C -0.611 0.172 -1.818
C -1.347 -0.340 -0.602
O 1.027 1.607 -2.797
C 0.528 0.202 2.651
O -0.707 -0.334 -2.912

Frequencies (harmonic, cm-1): 19, 33, 70, 92, 172, 218, 306, 330, 361, 382, 415, 487, 507, 535, 606, 650, 678, 736, 766, 818, 843, 884, 889, 943, 984, 1007, 1009, 1093, 1101, 1130, 1158, 1204, 1233, 1244, 1268, 1286, 1316, 1337, 1372, 1446, 1469, 1471, 1532, 1612, 1646, 1774, 3070, 3131, 3144, 3175, 3176, 3191, 3195, 3689
Zero-point energy: 94.6 kcal/mol
Entropy at 298.15 K (vibrations below 60 cm^-1 counted as 60): 438.4 J/(mol K)
Rotational constants (GHz): 1.422, 0.511, 0.449

O=C(O)[C@@H](O)C(=O)CCCl, C5H7ClO4

17
C5H7ClO4
C 0.392 0.045 0.909
C -1.944 -0.795 0.381
O -0.565 1.197 -1.707
H 0.484 -1.127 -0.885
O 2.340 -0.365 -0.425
Cl -1.470 -2.464 0.816
H -2.987 -0.682 0.655
H 2.410 1.145 -1.574
H -1.361 1.209 0.755
H -1.263 0.171 2.192
C 0.575 0.925 -1.443
O 1.618 1.582 -1.934
H 2.560 -0.259 0.516
C 0.949 -0.219 -0.495
H -1.843 -0.696 -0.695
C -1.088 0.215 1.119
O 1.192 0.118 1.814

Frequencies (harmonic, cm-1): 54, 66, 87, 103, 170, 217, 297, 330, 378, 442, 505, 559, 577, 594, 636, 689, 723, 779, 849, 906, 933, 971, 1060, 1114, 1171, 1195, 1234, 1237, 1278, 1330, 1348, 1374, 1408, 1422, 1453, 1507, 1769, 1837, 3052, 3060, 3112, 3128, 3177, 3623, 3645
Zero-point energy: 79.2 kcal/mol
Entropy at 298.15 K (vibrations below 60 cm^-1 counted as 60): 421.5 J/(mol K)
Rotational constants (GHz): 1.731, 0.741, 0.648

O=C(O)CC(=O)[C@@H](O)CC(=O)O, C6H8O6

20
C6H8O6
H -2.627 0.408 0.564
H 3.682 -2.214 -1.096
O -0.340 2.070 -0.888
C -0.627 0.449 1.361
C -1.831 1.126 0.748
H -0.444 -1.790 -0.929
H -0.035 -1.574 1.331
C -1.461 1.784 -0.554
O -0.854 -1.036 -0.490
C 1.401 -0.427 0.221
O 1.451 -2.563 -0.890
H 1.415 0.426 -0.459
H -2.185 1.892 1.437
O -2.542 2.062 -1.298
O 3.363 -1.440 -0.613
H 1.990 -0.158 1.097
O -0.142 0.814 2.405
H -2.220 2.505 -2.094
C -0.036 -0.741 0.620
C 2.039 -1.592 -0.474

Frequencies (harmonic, cm-1): 37, 44, 63, 91, 109, 145, 151, 246, 294, 347, 386, 447, 488, 527, 540, 557, 566, 594, 648, 667, 674, 707, 863, 886, 909, 943, 958, 1060, 1146, 1153, 1182, 1184, 1229, 1243, 1268, 1299, 1318, 1371, 1412, 1421, 1446, 1450, 1464, 1784, 1791, 1811, 3018, 3070, 3083, 3126, 3144, 3761, 3766, 3767
Zero-point energy: 93.9 kcal/mol
Entropy at 298.15 K (vibrations below 60 cm^-1 counted as 60): 460.9 J/(mol K)
Rotational constants (GHz): 1.559, 0.542, 0.496

O=C(O)C[C@@H](O)C(=O)CB(O)O, C5H9BO6

21
C5H9BO6
O 2.573 0.680 -2.095
O -2.822 -1.035 0.650
H 0.218 -1.423 -1.688
O 1.104 -1.139 -1.961
H -1.315 1.030 1.353
C -1.600 -1.265 0.155
H -3.456 -1.238 -0.050
B 1.374 0.165 -1.720
O 1.575 1.804 0.958
C 0.623 1.222 0.483
H 0.409 -1.423 0.823
C -0.342 0.532 1.452
O 0.138 0.669 2.756
H 0.924 1.231 2.679
O -1.436 -1.661 -0.978
C -0.523 -0.970 1.154
H -0.675 0.897 -1.192
C 0.362 1.166 -0.992
H 0.557 2.163 -1.385
H 3.130 0.013 -2.503
H -0.817 -1.419 2.102

Frequencies (harmonic, cm-1): 31, 48, 84, 107, 131, 159, 165, 229, 301, 353, 364, 429, 437, 468, 510, 532, 576, 616, 638, 654, 691, 752, 800, 824, 838, 887, 926, 986, 1037, 1054, 1066, 1135, 1138, 1165, 1188, 1242, 1249, 1303, 1307, 1359, 1383, 1402, 1450, 1465, 1474, 1489, 1756, 1788, 3001, 3068, 3082, 3131, 3145, 3654, 3668, 3766, 3850
Zero-point energy: 100.6 kcal/mol
Entropy at 298.15 K (vibrations below 60 cm^-1 counted as 60): 458.2 J/(mol K)
Rotational constants (GHz): 1.093, 0.783, 0.508